## Reaction enthalpies from bond strengths (calculated, isolated molecules, 298.15 K, bond dissociation enthalpies in kJ/mol, machine-learned potential, ±2 kJ/mol)

CC(=O)c1ccncc1N + CCl -> CC(C)=O + Nc1cnccc1Cl: ΔH 9.3 kJ/mol
  broken: C-C in CC(=O)c1ccncc1N 420.8, C-Cl in CCl 349.7
  formed: C-C in CC(C)=O 352.2, C-Cl in Nc1cnccc1Cl 409.0